## Enthalpies of homolysis (computed, isolated molecules, 298.15 K, ±0.02 eV)

### O=CCc1ccccc1

| bond | radicals formed | enthalpy of homolysis (eV) |
| --- | --- | --- |
| C-C | formyl radical ([CH]=O) + benzyl radical ([CH2]c1ccccc1) | 3.077 |
| C-H | O=C[CH]c1ccccc1 + hydrogen atom ([H]) | 3.580 |
| C-H | O=[C]Cc1ccccc1 + hydrogen atom ([H]) | 3.879 |
| C-C | [CH2]C=O + phenyl radical ([c]1ccccc1) | 4.134 |
| C-H | O=CCc1[c]cccc1 + hydrogen atom ([H]) | 4.886 |
| C-H | O=CCc1c[c]ccc1 + hydrogen atom ([H]) | 4.889 |
| C-H | O=CCc1cc[c]cc1 + hydrogen atom ([H]) | 4.901 |

### OB(O)C(F)c1ccccc1

| bond | radicals formed | enthalpy of homolysis (eV) |
| --- | --- | --- |
| C-H | OB(O)[C](F)c1ccccc1 + hydrogen atom ([H]) | 3.493 |
| C-B | O[B]O + F[CH]c1ccccc1 | 3.913 |
| C-C | OB(O)[CH]F + phenyl radical ([c]1ccccc1) | 4.147 |
| C-F | OB(O)[CH]c1ccccc1 + fluorine atom ([F]) | 4.162 |
| C-H | OB(O)C(F)c1c[c]ccc1 + hydrogen atom ([H]) | 4.882 |
| C-H | OB(O)C(F)c1cc[c]cc1 + hydrogen atom ([H]) | 4.901 |
| C-H | OB(O)C(F)c1[c]cccc1 + hydrogen atom ([H]) | 4.908 |
| O-H | [O]B(O)C(F)c1ccccc1 + hydrogen atom ([H]) | 5.021 |
| B-O | hydroxyl radical ([OH]) + O[B]C(F)c1ccccc1 | 6.561 |

### OB(O)C(c1ccccc1)c1ccc(Cl)cc1

| bond | radicals formed | enthalpy of homolysis (eV) |
| --- | --- | --- |
| C-H | OB(O)[C](c1ccccc1)c1ccc(Cl)cc1 + hydrogen atom ([H]) | 3.496 |
| C-B | O[B]O + Clc1ccc([CH]c2ccccc2)cc1 | 3.673 |
| C-C | OB(O)[CH]c1ccc(Cl)cc1 + phenyl radical ([c]1ccccc1) | 3.722 |
| C-C | OB(O)[CH]c1ccccc1 + Clc1cc[c]cc1 | 3.775 |
| C-Cl | OB(O)C(c1cc[c]cc1)c1ccccc1 + chlorine atom ([Cl]) | 4.208 |
| C-H | OB(O)C(c1[c]cccc1)c1ccc(Cl)cc1 + hydrogen atom ([H]) | 4.849 |
| C-H | OB(O)C(c1[c]cc(Cl)cc1)c1ccccc1 + hydrogen atom ([H]) | 4.878 |
| O-H | [O]B(O)C(c1ccccc1)c1ccc(Cl)cc1 + hydrogen atom ([H]) | 4.888 |
| C-H | OB(O)C(c1cc[c]cc1)c1ccc(Cl)cc1 + hydrogen atom ([H]) | 4.899 |
| C-H | OB(O)C(c1c[c]ccc1)c1ccc(Cl)cc1 + hydrogen atom ([H]) | 4.905 |
| C-H | OB(O)C(c1c[c]c(Cl)cc1)c1ccccc1 + hydrogen atom ([H]) | 4.944 |
| B-O | hydroxyl radical ([OH]) + O[B]C(c1ccccc1)c1ccc(Cl)cc1 | 6.475 |

### OB(O)C(c1ccccc1)c1ccncc1

| bond | radicals formed | enthalpy of homolysis (eV) |
| --- | --- | --- |
| C-H | OB(O)[C](c1ccccc1)c1ccncc1 + hydrogen atom ([H]) | 3.544 |
| C-B | O[B]O + [CH](c1ccccc1)c1ccncc1 | 3.701 |
| C-C | OB(O)[CH]c1ccccc1 + [c]1ccncc1 | 3.742 |
| C-C | OB(O)[CH]c1ccncc1 + phenyl radical ([c]1ccccc1) | 3.799 |
| C-H | OB(O)C(c1c[c]ncc1)c1ccccc1 + hydrogen atom ([H]) | 4.645 |
| C-H | OB(O)C(c1[c]cccc1)c1ccncc1 + hydrogen atom ([H]) | 4.823 |
| C-H | OB(O)C(c1[c]cncc1)c1ccccc1 + hydrogen atom ([H]) | 4.870 |
| C-H | OB(O)C(c1c[c]ccc1)c1ccncc1 + hydrogen atom ([H]) | 4.879 |
| C-H | OB(O)C(c1cc[c]cc1)c1ccncc1 + hydrogen atom ([H]) | 4.898 |
| O-H | [O]B(O)C(c1ccccc1)c1ccncc1 + hydrogen atom ([H]) | 4.918 |
| B-O | hydroxyl radical ([OH]) + O[B]C(c1ccccc1)c1ccncc1 | 6.475 |

### OC(S)c1ccccc1

| bond | radicals formed | enthalpy of homolysis (eV) |
| --- | --- | --- |
| C-S | O[CH]c1ccccc1 + sulfanyl radical ([SH]) | 2.621 |
| C-O | hydroxyl radical ([OH]) + S[CH]c1ccccc1 | 3.473 |
| C-H | O[C](S)c1ccccc1 + hydrogen atom ([H]) | 3.557 |
| S-H | OC([S])c1ccccc1 + hydrogen atom ([H]) | 3.803 |
| C-C | O[CH]S + phenyl radical ([c]1ccccc1) | 4.169 |
| O-H | [O]C(S)c1ccccc1 + hydrogen atom ([H]) | 4.476 |
| C-H | OC(S)c1c[c]ccc1 + hydrogen atom ([H]) | 4.891 |
| C-H | OC(S)c1[c]cccc1 + hydrogen atom ([H]) | 4.891 |
| C-H | OC(S)c1cc[c]cc1 + hydrogen atom ([H]) | 4.897 |

### OCC(CO)c1ccccc1

| bond | radicals formed | enthalpy of homolysis (eV) |
| --- | --- | --- |
| C-C | [CH2]O + OC[CH]c1ccccc1 | 3.322 |
| C-H | OC[C](CO)c1ccccc1 + hydrogen atom ([H]) | 3.901 |
| C-H | O[CH]C(CO)c1ccccc1 + hydrogen atom ([H]) | 4.041 |
| C-O | hydroxyl radical ([OH]) + [CH2]C(CO)c1ccccc1 | 4.095 |
| C-C | OC[CH]CO + phenyl radical ([c]1ccccc1) | 4.467 |
| O-H | [O]CC(CO)c1ccccc1 + hydrogen atom ([H]) | 4.576 |
| C-H | OCC(CO)c1[c]cccc1 + hydrogen atom ([H]) | 4.857 |
| C-H | OCC(CO)c1c[c]ccc1 + hydrogen atom ([H]) | 4.880 |
| C-H | OCC(CO)c1cc[c]cc1 + hydrogen atom ([H]) | 4.896 |

### [SiH3]Cc1ccccc1

| bond | radicals formed | enthalpy of homolysis (eV) |
| --- | --- | --- |
| C-Si | [SiH3] + benzyl radical ([CH2]c1ccccc1) | 3.254 |
| C-H | [SiH3][CH]c1ccccc1 + hydrogen atom ([H]) | 3.829 |
| Si-H | [SiH2]Cc1ccccc1 + hydrogen atom ([H]) | 3.998 |
| C-C | [CH2][SiH3] + phenyl radical ([c]1ccccc1) | 4.388 |
| C-H | [SiH3]Cc1c[c]ccc1 + hydrogen atom ([H]) | 4.879 |
| C-H | [SiH3]Cc1[c]cccc1 + hydrogen atom ([H]) | 4.883 |
| C-H | [SiH3]Cc1cc[c]cc1 + hydrogen atom ([H]) | 4.902 |

### c1ccc(C(c2ccco2)C2CC2)cc1

| bond | radicals formed | enthalpy of homolysis (eV) |
| --- | --- | --- |
| C-C | [CH](c1ccccc1)c1ccco1 + [CH]1CC1 | 3.323 |
| C-H | c1ccc([C](c2ccco2)C2CC2)cc1 + hydrogen atom ([H]) | 3.500 |
| C-C | phenyl radical ([c]1ccccc1) + [CH](c1ccco1)C1CC1 | 3.715 |
| C-C | [CH](c1ccccc1)C1CC1 + [c]1ccco1 | 4.231 |
| C-H | c1ccc(C([C]2CC2)c2ccco2)cc1 + hydrogen atom ([H]) | 4.597 |
| C-H | [CH]1CC1C(c1ccccc1)c1ccco1 + hydrogen atom ([H]) | 4.706 |
| C-H | [c]1cccc(C(c2ccco2)C2CC2)c1 + hydrogen atom ([H]) | 4.869 |
| C-H | [c]1ccccc1C(c1ccco1)C1CC1 + hydrogen atom ([H]) | 4.871 |
| C-H | [c]1ccc(C(c2ccco2)C2CC2)cc1 + hydrogen atom ([H]) | 4.888 |
| C-H | [c]1ccc(C(c2ccccc2)C2CC2)o1 + hydrogen atom ([H]) | 5.186 |
| C-H | [c]1coc(C(c2ccccc2)C2CC2)c1 + hydrogen atom ([H]) | 5.190 |
| C-H | [c]1ccoc1C(c1ccccc1)C1CC1 + hydrogen atom ([H]) | 5.194 |